Proton affinities, calculated (gas phase, 298.15 K, ±2 kJ/mol):

C#CN1CC(O)CC1=O

ion formed: atom | proton affinity (kJ/mol)
- C#CN1CC(O)CC1=[OH+]: O | 877
- C#CN1CC([OH2+])CC1=O: O | 745

C#CN1CCCC1=O

- C#CN1CCCC1=[OH+]: O | 877